Distorted molecules: calculated forces (meV/Å, ±9) and positions (Å); atoms in the order of the SMILES, hydrogens last

C=C/C=N/C(=O)CC(C)=O

Energy above the relaxed shape: 5424 meV

{"atoms": ["C", "C", "C", "N", "C", "O", "C", "C", "C", "O", "H", "H", "H", "H", "H", "H", "H", "H", "H"],
 "forces": [[-10551.0, 3332.0, 7055.0], [-1106.0, -673.0, 2437.0], [9964.0, -6145.0, 2050.0], [-9085.0, 2846.0, -2715.0], [-9066.0, -10765.0, 4852.0], [11361.0, 11992.0, -4981.0], [2888.0, -3641.0, 1356.0], [10560.0, 1764.0, 5843.0], [-6336.0, -2119.0, -5743.0], [-5600.0, 2861.0, -1127.0], [7016.0, -1551.0, -4186.0], [930.0, 9.0, -2794.0], [2362.0, -655.0, -915.0], [-1638.0, 1004.0, -488.0], [-2788.0, 266.0, 1063.0], [-325.0, 2332.0, -3434.0], [-53.0, 992.0, 152.0], [1178.0, 337.0, -1201.0], [291.0, -2186.0, 2775.0]],
 "positions": [[2.045, -0.942, 3.06], [0.972, -0.125, 2.694], [0.814, 0.521, 1.412], [-0.076, 1.119, 0.964], [-0.051, 1.594, -0.402], [0.736, 2.316, -0.517], [-1.081, 1.02, -1.336], [-0.743, -0.459, -1.795], [-1.516, -1.139, -2.632], [0.458, -0.994, -1.458], [2.85, -1.122, 2.634], [1.875, -1.213, 4.212], [0.01, 0.046, 3.368], [1.83, 0.2, 0.901], [-1.992, 1.011, -0.889], [-1.005, 1.555, -2.172], [-1.147, -2.146, -2.926], [-2.538, -1.292, -2.104], [-1.719, -0.406, -3.661]]}

C=C[C@H](Cc1ccccc1)O/C=C/CO

Energy above the relaxed shape: 1846 meV

{"atoms": ["C", "C", "C", "C", "C", "C", "C", "C", "C", "C", "O", "C", "C", "C", "O", "H", "H", "H", "H", "H", "H", "H", "H", "H", "H", "H", "H", "H", "H", "H", "H"],
 "forces": [[215.0, -2229.0, 5279.0], [2139.0, -277.0, -6068.0], [-651.0, -2493.0, 126.0], [538.0, 1013.0, -96.0], [-617.0, -1047.0, -668.0], [316.0, 521.0, 1493.0], [-1304.0, 2830.0, -4204.0], [2481.0, -1795.0, -2522.0], [-2826.0, 4319.0, -808.0], [598.0, -3075.0, 5448.0], [721.0, 1654.0, -913.0], [242.0, -3677.0, 537.0], [2911.0, -340.0, -1829.0], [2131.0, 659.0, -3357.0], [495.0, -442.0, 2634.0], [-293.0, 459.0, -205.0], [-557.0, 1152.0, -913.0], [-1109.0, 1129.0, 1404.0], [-831.0, 1739.0, 998.0], [28.0, 437.0, -179.0], [320.0, -530.0, -178.0], [627.0, -1125.0, -100.0], [-476.0, -406.0, 2489.0], [151.0, -389.0, 626.0], [53.0, -329.0, 221.0], [579.0, 11.0, -1741.0], [-1349.0, 1106.0, 1131.0], [-1706.0, 763.0, 916.0], [-660.0, 978.0, 441.0], [-1943.0, -722.0, 568.0], [-221.0, 109.0, -529.0]],
 "positions": [[0.509, -2.377, 3.681], [0.785, -2.356, 2.447], [0.347, -1.255, 1.493], [-0.711, -1.853, 0.519], [-1.135, -0.783, -0.466], [-0.704, -0.818, -1.805], [-1.027, 0.214, -2.613], [-1.964, 1.26, -2.245], [-2.408, 1.162, -0.985], [-2.038, 0.22, -0.156], [1.446, -0.718, 0.838], [1.339, 0.654, 0.495], [2.004, 1.198, -0.48], [1.88, 2.648, -0.696], [1.252, 2.888, -2.08], [-0.022, -1.637, 4.247], [0.877, -3.238, 4.328], [1.414, -3.148, 1.877], [-0.147, -0.556, 2.084], [-1.516, -2.318, 1.102], [-0.241, -2.631, -0.052], [0.019, -1.489, -2.17], [-0.669, 0.276, -3.737], [-2.252, 2.023, -2.981], [-3.103, 1.943, -0.667], [-2.442, 0.23, 0.923], [0.683, 1.17, 1.104], [2.812, 0.632, -1.077], [1.324, 3.052, 0.109], [2.924, 3.145, -0.833], [0.509, 2.28, -1.998]]}

Cc1ccc(/C(=C/OC(F)(F)F)C2CC2)cc1

Energy above the relaxed shape: 821 meV

{"atoms": ["C", "C", "C", "C", "C", "C", "C", "O", "C", "F", "F", "F", "C", "C", "C", "C", "C", "H", "H", "H", "H", "H", "H", "H", "H", "H", "H", "H", "H", "H"],
 "forces": [[11.0, -25.0, -14.0], [-17.0, 13.0, 18.0], [-5.0, 11.0, 19.0], [17.0, -10.0, -24.0], [4.0, -8.0, 9.0], [-42.0, 22.0, 43.0], [217.0, -106.0, -284.0], [64.0, -1156.0, 623.0], [-279.0, -1605.0, -368.0], [336.0, -882.0, -682.0], [523.0, 4587.0, 905.0], [-752.0, -877.0, -305.0], [-8.0, -2.0, 4.0], [0.0, -12.0, -33.0], [-4.0, 10.0, 0.0], [-14.0, -4.0, -4.0], [10.0, -1.0, 3.0], [-12.0, 2.0, 0.0], [1.0, 10.0, -4.0], [6.0, 5.0, 7.0], [-2.0, -1.0, 2.0], [5.0, 3.0, 2.0], [-56.0, 5.0, 45.0], [-9.0, 10.0, 0.0], [1.0, 9.0, 10.0], [-1.0, 0.0, 10.0], [7.0, -6.0, -2.0], [-2.0, 6.0, 14.0], [1.0, -4.0, 3.0], [0.0, 2.0, 4.0]],
 "positions": [[2.25, -0.892, -3.899], [1.514, -0.657, -2.611], [2.148, -0.061, -1.522], [1.46, 0.186, -0.339], [0.117, -0.165, -0.212], [-0.62, 0.099, 1.053], [-0.53, -0.806, 2.024], [-1.226, -0.623, 3.219], [-0.822, -1.39, 4.244], [-1.562, -1.092, 5.295], [-0.982, -2.955, 3.937], [0.46, -1.189, 4.554], [-1.413, 1.34, 1.198], [-0.915, 2.629, 0.59], [-2.114, 1.949, 0.008], [-0.52, -0.766, -1.298], [0.171, -1.009, -2.479], [3.308, -1.077, -3.719], [2.173, -0.022, -4.552], [1.838, -1.744, -4.436], [3.193, 0.209, -1.598], [1.968, 0.645, 0.499], [0.037, -1.722, 1.947], [-1.926, 1.433, 2.144], [-1.061, 3.531, 1.163], [0.001, 2.584, 0.019], [-3.087, 2.382, 0.184], [-1.99, 1.462, -0.948], [-1.559, -1.055, -1.21], [-0.338, -1.486, -3.307]]}